# Computed reaction enthalpies from bond strengths (gas phase, 298.15 K, bond dissociation enthalpies in kcal/mol, machine-learned potential, ±0.4 kcal/mol)

FC=CCBr + N → NBr + CC=CF: ΔH 23.1 kcal/mol
  broken: Br-C in FC=CCBr 55.5, N-H in N 107.2
  formed: Br-N in NBr 52.1, C-H in CC=CF 87.5

NCCC=CC(=O)CBr + [H][H] → CC(=O)C=CCCN + Br: ΔH -16.5 kcal/mol
  broken: C-Br in NCCC=CC(=O)CBr 63.3, H-H in [H][H] 104.1
  formed: C-H in CC(=O)C=CCCN 96.7, Br-H in Br 87.2